Distorted molecules, calculated positions (Å) and forces (eV/Å, ±0.009). Atoms in the order of the SMILES, hydrogens last

CC(C)(C)c1ccc(-c2ccccc2)o1

Energy above the relaxed shape: 0.693 eV

atom x y z Fx Fy Fz
C1 2.348 2.969 -0.563 -0.009 -0.007 -0.030
C2 1.287 1.974 -1.025 0.016 0.004 0.019
C3 0.024 2.729 -1.450 -0.015 -0.025 0.008
C4 1.821 1.163 -2.210 0.005 0.019 -0.011
C5 0.959 1.049 0.104 -0.006 0.020 -0.030
C6 1.397 0.927 1.384 0.016 0.001 0.027
C7 0.683 -0.172 1.958 0.016 0.042 -0.008
C8 -0.144 -0.645 0.986 -0.046 0.056 -0.261
C9 -1.113 -1.730 0.933 0.571 -0.435 2.292
C10 -1.273 -2.506 2.169 -5.829 -2.135 -9.483
C11 -2.262 -3.564 2.014 1.713 1.321 1.301
C12 -2.973 -3.820 0.844 0.330 0.336 0.100
C13 -2.755 -3.029 -0.277 0.014 0.020 -0.019
C14 -1.831 -1.990 -0.236 -0.043 -0.244 0.412
O15 0.018 0.095 -0.151 0.049 0.053 0.009
H16 3.260 2.457 -0.260 0.016 -0.009 0.006
H17 2.594 3.647 -1.380 -0.002 0.002 0.001
H18 1.989 3.563 0.276 -0.006 0.015 0.017
H19 -0.367 3.323 -0.625 0.000 0.004 0.002
H20 -0.753 2.035 -1.770 0.008 0.011 0.000
H21 0.252 3.398 -2.281 0.001 0.010 -0.013
H22 1.082 0.439 -2.547 -0.010 -0.012 -0.006
H23 2.727 0.626 -1.933 0.008 -0.005 0.004
H24 2.054 1.829 -3.042 -0.004 -0.003 0.006
H25 2.137 1.544 1.863 -0.010 -0.014 -0.004
H26 0.776 -0.554 2.959 0.005 -0.001 0.007
H27 -0.791 -2.338 2.971 3.330 1.155 5.561
H28 -2.425 -4.173 2.891 -0.178 -0.195 -0.012
H29 -3.690 -4.627 0.811 0.015 -0.009 0.061
H30 -3.303 -3.219 -1.189 -0.004 -0.002 -0.003
H31 -1.664 -1.377 -1.109 0.046 0.027 0.048

Bond to hydrogen, length, relaxed length, force on H away from its neighbour:
C1–H16 1.089 1.089 0.019
C1–H17 1.090 1.090 0.000
C1–H18 1.089 1.089 0.023
C3–H19 1.089 1.089 0.004
C3–H20 1.090 1.090 -0.013
C3–H21 1.091 1.091 0.016
C4–H22 1.088 1.088 0.017
C4–H23 1.089 1.089 0.010
C4–H24 1.091 1.091 -0.007
C6–H25 1.076 1.076 -0.017
C7–H26 1.075 1.075 0.007
C10–H27 0.951 1.081 6.584
C11–H28 1.080 1.080 0.127
C12–H29 1.080 1.080 -0.005
C13–H30 1.081 1.081 0.005
C14–H31 1.080 1.080 -0.016

CC(=O)C[C@@H]1CC[C@@H]1CN

Energy above the relaxed shape: 0.356 eV

atom x y z Fx Fy Fz
C1 0.378 0.104 3.213 1.567 3.301 -1.244
C2 -0.342 0.568 1.950 0.574 -2.169 -0.037
O3 -0.623 1.705 1.704 -0.188 0.977 0.012
C4 -0.689 -0.587 0.982 -0.354 1.580 0.025
C5 -1.076 -0.043 -0.385 -1.103 -1.973 0.802
C6 -1.430 -1.084 -1.502 -0.979 -0.004 0.715
C7 -0.799 -0.132 -2.491 0.198 0.712 -1.582
C8 -0.083 0.560 -1.320 1.530 1.216 -0.799
C9 1.382 0.105 -1.190 -1.410 -0.770 0.827
N10 1.943 0.574 0.070 -0.858 1.038 0.048
H11 1.385 -0.237 2.915 -0.399 0.184 0.096
H12 0.466 0.986 3.889 -0.004 -0.814 -0.319
H13 -0.113 -0.675 3.648 -1.402 -2.106 1.280
H14 -1.523 -1.109 1.446 -0.239 -0.200 -0.053
H15 0.129 -1.273 0.915 0.597 -0.400 0.082
H16 -1.931 0.598 -0.267 -0.235 0.513 0.053
H17 -0.848 -1.980 -1.383 0.231 -0.495 0.029
H18 -2.492 -1.352 -1.635 0.505 0.098 0.074
H19 -1.545 0.538 -2.984 0.580 -0.534 0.395
H20 -0.142 -0.565 -3.274 -0.428 0.249 0.388
H21 -0.094 1.656 -1.329 0.064 -0.092 -0.061
H22 1.381 -1.001 -1.126 0.183 0.371 -0.356
H23 1.916 0.428 -2.065 0.325 0.073 -0.502
H24 1.825 1.591 0.138 -0.086 -0.465 0.000
H25 2.919 0.439 0.049 1.336 -0.293 0.125

Bond to hydrogen, length, relaxed length, force on H away from its neighbour:
C1–H11 1.104 1.090 -0.447
C1–H12 1.115 1.086 -0.838
C1–H13 1.018 1.090 2.834
C4–H14 1.088 1.097 0.257
C4–H15 1.070 1.091 0.708
C5–H16 1.075 1.090 0.499
C6–H17 1.075 1.090 0.541
C6–H18 1.103 1.088 -0.519
C7–H19 1.117 1.089 -0.882
C7–H20 1.110 1.090 -0.624
C8–H21 1.096 1.092 -0.092
C9–H22 1.108 1.094 -0.391
C9–H23 1.075 1.096 0.592
N10–H24 1.026 1.014 -0.451
N10–H25 0.986 1.011 1.361

C#CCC(=O)OC(=O)C[Si](C)(C)C

Energy above the relaxed shape: 2.319 eV

atom x y z Fx Fy Fz
C1 0.527 3.476 1.393 -4.164 2.031 0.141
C2 1.495 2.820 1.144 2.748 -0.497 -0.038
C3 2.865 2.153 0.945 -5.065 0.961 -3.145
C4 2.525 0.743 0.828 2.394 -4.666 7.351
O5 2.743 -0.059 1.823 -0.438 2.857 -3.296
O6 1.954 0.323 -0.211 -0.986 -0.096 -4.229
C7 1.525 -1.048 -0.369 0.065 -1.266 1.092
O8 2.020 -1.773 -1.192 -0.514 1.629 0.903
C9 0.389 -1.320 0.553 -0.604 -2.183 -3.961
Si10 -1.249 -0.871 -0.458 0.512 -4.044 0.771
C11 -1.317 -2.241 -1.835 -4.116 2.781 0.828
C12 -2.641 -1.149 0.777 2.503 0.731 -0.534
C13 -1.201 0.769 -1.101 1.650 1.560 -3.761
H14 -0.511 4.040 1.468 3.064 -1.613 -0.078
H15 3.518 2.442 1.632 2.491 0.483 3.401
H16 3.233 2.518 0.020 0.282 0.326 -1.138
H17 0.367 -2.402 0.792 -0.100 0.620 -0.258
H18 0.359 -0.769 1.392 0.398 2.005 2.859
H19 -0.539 -2.210 -2.479 2.653 -0.076 -1.865
H20 -2.256 -2.097 -2.476 1.087 0.352 0.641
H21 -1.531 -3.195 -1.488 0.279 -1.852 1.108
H22 -2.677 -2.121 1.149 0.205 -1.658 0.666
H23 -2.543 -0.457 1.576 -0.091 0.635 0.792
H24 -3.509 -0.994 0.266 -2.642 0.645 -1.230
H25 -0.364 0.912 -1.926 -1.257 -0.546 1.714
H26 -2.070 1.002 -1.712 -0.426 -0.003 0.278
H27 -1.024 1.552 -0.419 0.072 0.881 0.989

Bond to hydrogen, length, relaxed length, force on H away from its neighbour:
C1–H14 1.184 1.062 -3.460
C3–H15 0.991 1.087 4.140
C3–H16 1.060 1.089 1.203
C9–H17 1.108 1.090 -0.659
C9–H18 1.004 1.088 3.477
C11–H19 1.010 1.090 3.229
C11–H20 1.146 1.091 -1.205
C11–H21 1.037 1.092 2.016
C12–H22 1.041 1.090 1.778
C12–H23 1.062 1.091 1.002
C12–H24 1.019 1.091 2.965
C13–H25 1.184 1.091 -2.149
C13–H26 1.088 1.091 0.184
C13–H27 1.053 1.091 1.307